Enthalpies of homolysis, computed (isolated molecules, 298.15 K, machine-learned potential, ±2 kJ/mol)

CC(CCS)C1CC1

bond: radicals formed; enthalpy of homolysis (kJ/mol)
C-S: [CH2]CC(C)C1CC1 + [SH] (sulfanyl radical); 313.4
C-C: [CH2]C(C)C1CC1 + [CH2]S; 350.0
C-C: C[CH]C1CC1 + [CH2]CS; 359.1
S-H: CC(CC[S])C1CC1 + [H] (hydrogen atom); 362.7
C-C: [CH3] (methyl radical) + SCC[CH]C1CC1; 363.3
C-H: CC(C[CH]S)C1CC1 + [H] (hydrogen atom); 391.5
C-H: C[C](CCS)C1CC1 + [H] (hydrogen atom); 398.4
C-C: C[CH]CCS + [CH]1CC1; 408.6
C-H: CC([CH]CS)C1CC1 + [H] (hydrogen atom); 411.0
C-H: [CH2]C(CCS)C1CC1 + [H] (hydrogen atom); 425.3
C-H: CC(CCS)[C]1CC1 + [H] (hydrogen atom); 444.5
C-H: CC(CCS)C1[CH]C1 + [H] (hydrogen atom); 454.8

CC(C)(C=O)CC1CC1

C-C: C[C](C)C=O + [CH2]C1CC1; 304.6
C-C: [CH3] (methyl radical) + C[C](C=O)CC1CC1; 319.5
C-C: C[C](C)CC1CC1 + [CH]=O (formyl radical); 340.5
C-H: CC(C)([C]=O)CC1CC1 + [H] (hydrogen atom); 371.6
C-H: CC(C)([CH]C1CC1)C=O + [H] (hydrogen atom); 402.4
C-C: [CH2]C(C)(C)C=O + [CH]1CC1; 410.2
C-H: [CH2]C(C)(C=O)CC1CC1 + [H] (hydrogen atom); 424.7
C-H: CC(C)(C=O)C[C]1CC1 + [H] (hydrogen atom); 443.8
C-H: CC(C)(C=O)CC1[CH]C1 + [H] (hydrogen atom); 455.7